Electron affinities of radicals, calculated (isolated molecules, 298.15 K, from a machine-learned potential, ±0.5 kcal/mol):

radical: anion | electron affinity (kcal/mol)
- [CH2]C(=O)NCN(C)[N+](=O)[O-]: [CH2-]C(=O)NCN(C)[N+](=O)[O-] | 48.8
- CN([CH]C(=O)O)[N+](=O)[O-]: CN([CH-]C(=O)O)[N+](=O)[O-] | 53.1
- CC(=O)[CH]N(C)[N+](=O)[O-]: CC(=O)[CH-]N(C)[N+](=O)[O-] | 53.7
- [CH2]C(=O)CCN(C)[N+](=O)[O-]: [CH2-]C(=O)CCN(C)[N+](=O)[O-] | 55.8
- [CH2]C(=O)CN(C)[N+](=O)[O-]: [CH2-]C(=O)CN(C)[N+](=O)[O-] | 57.4
- CC(=O)[CH]CN(C)[N+](=O)[O-]: CC(=O)[CH-]CN(C)[N+](=O)[O-] | 58.8
- CC(=O)[N]CN(C)[N+](=O)[O-]: CC(=O)[N-]CN(C)[N+](=O)[O-] | 77.6
- CN(CC([O])=O)[N+](=O)[O-]: CN(CC(=O)[O-])[N+](=O)[O-] | 95.3